Calculated deprotonation enthalpies (gas phase, 298.15 K, machine-learned potential, ±0.5 kcal/mol)

C#CC1CCCC(Cc2ccccc2)O1:

ion formed: atom, deprotonation enthalpy (kcal/mol)
[C-]#CC1CCCC(Cc2ccccc2)O1: C, 371.7

C#CC1CCCC(Cl)O1:

[C-]#CC1CCCC(Cl)O1: C, 369.4

C#CC1CCCC(OC(C)=O)O1:

C#CC1CCCC(OC([CH2-])=O)O1: C, 366.9
[C-]#CC1CCCC(OC(C)=O)O1: C, 370.7

C#CC1CCCC(S(C)(=O)=O)O1:

[C-]#CC1CCCC(S(C)(=O)=O)O1: C, 362.3
C#CC1CCCC(S([CH2-])(=O)=O)O1: C, 365.8
C#CC1CCC[C-](S(C)(=O)=O)O1: C, 369.0

C#CC1CCCC(SC)O1:

[C-]#CC1CCCC(SC)O1: C, 369.3

C=CC1CCCC(C(=O)O)O1:

C=CC1CCCC(C(=O)[O-])O1: O, 340.3
C=CC1CCC[C-](C(=O)O)O1: C, 368.9

C=CC1CCCC(C(=O)OC)O1:

C=CC1CCC[C-](C(=O)OC)O1: C, 370.6

C=CC1CCCC(C=O)O1:

C=CC1CCC[C-](C=O)O1: C, 362.9

C=CC1CCCC(CN)O1:

C=CC1CCCC(C[NH-])O1: N, 393.7

C=CC1CCCC(CO)O1:

C=CC1CCCC(C[O-])O1: O, 374.4